Electron affinities of radicals (calculated, isolated molecules, 298.15 K, machine-learned potential, ±0.02 eV):

radical                          anion                             electron affinity (eV)
COC(=O)C1CN([S])CCO1             COC(=O)C1CN([S-])CCO1             1.618
O=C[C]1CCN(F)CC1                 O=C[C-]1CCN(F)CC1                 1.985
C[N]c1ccc(C#CN2CCCC(C#N)CS2)cc1  C[N-]c1ccc(C#CN2CCCC(C#N)CS2)cc1  1.993